**Computed conformers (isolated molecules, atoms numbered as in the SMILES, hydrogens last, ±0.4 kJ/mol)**

C/C(=C/C1CC1)CN

{"conformer": "1", "shape": "C2-C3-C4-C5 -143°; C1-C2-C7-N8 104°; C2-C7-N8-H20 -167°", "energy_above_the_lowest_kj_per_mol": 0.00}
{"conformer": "2", "shape": "C2-C3-C4-C5 -140°; C1-C2-C7-N8 -63°; C2-C7-N8-H20 -69°", "energy_above_the_lowest_kj_per_mol": 0.09}
{"conformer": "3", "shape": "C2-C3-C4-C5 -66°; C1-C2-C7-N8 69°; C2-C7-N8-H20 -62°", "energy_above_the_lowest_kj_per_mol": 1.62}
{"conformer": "4", "shape": "C2-C3-C4-C5 47°; C1-C2-C7-N8 71°; C2-C7-N8-H20 -62°", "energy_above_the_lowest_kj_per_mol": 2.73}
{"conformer": "5", "shape": "C2-C3-C4-C5 -76°; C1-C2-C7-N8 54°; C2-C7-N8-H20 -68°", "energy_above_the_lowest_kj_per_mol": 5.57}

C/C(=C\C1CC1)CN

{"conformer": "1", "shape": "C2-C3-C4-C5 -73°; C1-C2-C7-N8 63°; C2-C7-N8-H20 68°", "energy_above_the_lowest_kj_per_mol": 0.00}
{"conformer": "2", "shape": "C2-C3-C4-C5 149°; C1-C2-C7-N8 62°; C2-C7-N8-H20 67°", "energy_above_the_lowest_kj_per_mol": 0.24}
{"conformer": "3", "shape": "C2-C3-C4-C5 147°; C1-C2-C7-N8 -179°; C2-C7-N8-H20 58°", "energy_above_the_lowest_kj_per_mol": 0.36}
{"conformer": "4", "shape": "C2-C3-C4-C5 -70°; C1-C2-C7-N8 63°; C2-C7-N8-H20 53°", "energy_above_the_lowest_kj_per_mol": 1.03}
{"conformer": "5", "shape": "C2-C3-C4-C5 150°; C1-C2-C7-N8 66°; C2-C7-N8-H20 -64°", "energy_above_the_lowest_kj_per_mol": 1.10}

C#CC[C@@H](C=C)N/C=C/C=O

{"conformer": "1", "shape": "C2-C3-C4-C5 -67°; C3-C4-C5-C6 -119°; C3-C4-N7-C8 162°; C4-N7-C8-C9 -9°; C8-C9-C10-O11 180°", "energy_above_the_lowest_kj_per_mol": 0.00}
{"conformer": "2", "shape": "C2-C3-C4-C5 -177°; C3-C4-C5-C6 -108°; C3-C4-N7-C8 164°; C4-N7-C8-C9 12°; C8-C9-C10-O11 179°", "energy_above_the_lowest_kj_per_mol": 2.35}
{"conformer": "3", "shape": "C2-C3-C4-C5 -63°; C3-C4-C5-C6 139°; C3-C4-N7-C8 74°; C4-N7-C8-C9 12°; C8-C9-C10-O11 -180°", "energy_above_the_lowest_kj_per_mol": 2.82}
{"conformer": "4", "shape": "C2-C3-C4-C5 -61°; C3-C4-C5-C6 -116°; C3-C4-N7-C8 73°; C4-N7-C8-C9 10°; C8-C9-C10-O11 -180°", "energy_above_the_lowest_kj_per_mol": 3.74}
{"conformer": "5", "shape": "C2-C3-C4-C5 64°; C3-C4-C5-C6 140°; C3-C4-N7-C8 75°; C4-N7-C8-C9 7°; C8-C9-C10-O11 180°", "energy_above_the_lowest_kj_per_mol": 3.78}

O[C@@H]1O[C@@H]1OC(F)(F)F

{"conformer": "1", "shape": "H10-O1-C2-O3 55°; O3-C4-O5-C6 94°; C4-O5-C6-F7 63°; hydrogen bond O1-H···O5 2.24 Å", "energy_above_the_lowest_kj_per_mol": 0.00}
{"conformer": "2", "shape": "H10-O1-C2-O3 55°; O3-C4-O5-C6 171°; C4-O5-C6-F7 177°; hydrogen bond O1-H···O5 2.27 Å", "energy_above_the_lowest_kj_per_mol": 4.85}
{"conformer": "3", "shape": "H10-O1-C2-O3 -89°; O3-C4-O5-C6 -177°; C4-O5-C6-F7 -64°", "energy_above_the_lowest_kj_per_mol": 17.64}